Calculated dissociation curves (isolated molecules, molecules kept rigid in the shapes that they have in contact, zero with the same shapes far apart, machine-learned potential, ±0.4 kJ/mol)

tetramethylammonium, C[N+](C)(C)C and nitromethane, C[N+](=O)[O-], H···O:

| distance (Å) | interaction energy (kJ/mol) |
| --- | --- |
| 1.93 | -40.5 |
| 2.13 | -52.5 |
| 2.33 | -55.3 |
| 2.53 | -53.6 |
| 2.73 | -50.1 |
| 3.03 | -43.9 |
| 3.33 | -38.2 |
| 3.83 | -30.6 |
| 4.33 | -25.1 |
| 5.33 | -18.0 |
| 6.33 | -13.3 |
| 8.33 | -8.4 |

C[SiH2]N(C)C and ethylene, C=C, Si···C:

| distance (Å) | interaction energy (kJ/mol) |
| --- | --- |
| 3.86 | -4.4 |
| 4.06 | -9.0 |
| 4.26 | -10.1 |
| 4.46 | -9.5 |
| 4.66 | -8.2 |
| 4.96 | -6.2 |
| 5.26 | -4.5 |
| 5.76 | -2.6 |
| 6.26 | -1.5 |
| 7.26 | -0.6 |
| 8.26 | -0.3 |
| 10.26 | -0.1 |

CSC1CCC1 and chlorobenzene, Clc1ccccc1, S···C:

| distance (Å) | interaction energy (kJ/mol) |
| --- | --- |
| 3.43 | -8.1 |
| 3.63 | -14.7 |
| 3.83 | -16.2 |
| 4.03 | -15.3 |
| 4.23 | -13.5 |
| 4.53 | -10.5 |
| 4.83 | -8.0 |
| 5.33 | -4.9 |
| 5.83 | -3.1 |
| 6.83 | -1.4 |
| 7.83 | -0.7 |
| 9.83 | -0.2 |

ammonium, [NH4+] and fluoromethane, CF, H···F:

| distance (Å) | interaction energy (kJ/mol) |
| --- | --- |
| 1.27 | -30.0 |
| 1.47 | -63.1 |
| 1.67 | -69.9 |
| 1.87 | -66.4 |
| 2.07 | -59.6 |
| 2.37 | -49.1 |
| 2.67 | -40.5 |
| 3.17 | -30.3 |
| 3.67 | -23.6 |
| 4.67 | -15.5 |
| 5.67 | -11.1 |
| 7.67 | -6.5 |

C=CC=N and hydrogen sulfide, S, N···S:

| distance (Å) | interaction energy (kJ/mol) |
| --- | --- |
| 3.14 | -9.3 |
| 3.34 | -16.5 |
| 3.54 | -18.1 |
| 3.74 | -17.1 |
| 3.94 | -15.1 |
| 4.24 | -11.7 |
| 4.54 | -8.8 |
| 5.04 | -5.4 |
| 5.54 | -3.4 |
| 6.54 | -1.5 |
| 7.54 | -0.7 |
| 9.54 | -0.3 |

FC(F)(F)CP and aniline, Nc1ccccc1, P···C:

| distance (Å) | interaction energy (kJ/mol) |
| --- | --- |
| 3.28 | -13.1 |
| 3.48 | -24.5 |
| 3.68 | -27.1 |
| 3.88 | -25.6 |
| 4.08 | -22.6 |
| 4.38 | -17.6 |
| 4.68 | -13.3 |
| 5.18 | -8.2 |
| 5.68 | -5.2 |
| 6.68 | -2.4 |
| 7.68 | -1.2 |
| 9.68 | -0.4 |